Relaxed molecules: calculated positions (Å); atoms in no particular order

atom,x (Å),y (Å),z (Å)
C1,1.964,1.317,-0.648
H2,-1.396,0.169,0.383
N3,0.939,0.600,-0.373
F4,-3.280,-1.690,0.298
H5,-1.002,-1.190,-0.645
H6,1.844,3.808,-3.365
C7,0.224,-1.057,1.088
H8,-1.881,-2.725,1.271
O9,1.264,-0.255,0.692
F10,-2.498,-1.117,2.255
C11,1.880,2.265,-1.704
C12,-2.164,-1.694,1.076
C13,1.870,3.088,-2.586
H14,2.888,1.210,-0.091
C15,-1.098,-0.877,0.393
O16,0.443,-1.853,1.952

Bonds of each atom but hydrogen, with their lengths:
C1: N3 1.281, C11 1.422, H14 1.084
N3: C1 1.281, O9 1.404
F4: C12 1.360
C7: O9 1.372, C15 1.504, O16 1.195
O9: N3 1.404, C7 1.372
F10: C12 1.354
C11: C1 1.422, C13 1.206
C12: F4 1.360, H8 1.087, F10 1.354, C15 1.507
C13: H6 1.061, C11 1.206
C15: H2 1.088, H5 1.088, C7 1.504, C12 1.507
O16: C7 1.195

Double bonds: C1=N3, C7=O16
Triple bond: C11#C13

SMILES: C#C/C=N/OC(=O)CC(F)F

Atoms in the order of the SMILES: C13, C11, C1, N3, O9, C7, O16, C15, C12, F4, F10

atom,x (Å),y (Å),z (Å)
H1,-1.341,1.491,-1.312
C2,-2.082,-3.295,0.146
N3,-2.384,-4.225,0.763
C4,0.298,-0.349,-1.806
H5,-1.240,-0.936,1.146
C6,0.112,1.263,1.655
H7,1.920,-0.724,1.049
C8,2.026,0.186,0.461
H9,1.712,2.791,0.011
H10,-0.890,1.677,1.565
H11,-2.568,-1.542,-0.873
H12,2.476,-0.071,-0.499
C13,0.941,2.208,-0.493
C14,-0.318,0.033,-0.508
O15,-1.530,0.724,-0.766
H16,0.148,-1.814,0.503
H17,1.285,2.009,-1.509
H18,0.749,2.007,2.134
H19,-1.195,-2.429,-1.527
C20,-0.734,-1.239,0.231
H21,2.720,0.838,0.992
C22,-1.678,-2.107,-0.603
C23,0.693,0.914,0.286
N24,0.765,-0.640,-2.823
H25,0.048,2.834,-0.534
H26,0.074,0.394,2.313

Bonds of each atom but hydrogen, with their lengths:
C2: N3 1.156, C22 1.461
N3: C2 1.156
C4: C14 1.487, N24 1.156
C6: H10 1.088, H18 1.090, C23 1.528, H26 1.091
C8: H7 1.089, H12 1.091, H21 1.090, C23 1.529
C13: H9 1.090, H17 1.091, C23 1.531, H25 1.091
C14: C4 1.487, O15 1.419, C20 1.529, C23 1.558
O15: H1 0.960, C14 1.419
C20: H5 1.089, C14 1.529, H16 1.087, C22 1.530
C22: C2 1.461, H11 1.088, H19 1.091, C20 1.530
C23: C6 1.528, C8 1.529, C13 1.531, C14 1.558
N24: C4 1.156

Triple bonds: C2#N3, C4#N24

SMILES: CC(C)(C)[C@@](O)(C#N)CCC#N

Atoms in the order of the SMILES: C6, C23, C13, C8, C14, O15, C4, N24, C20, C22, C2, N3

atom,x (Å),y (Å),z (Å)
Si1,0.308,-0.613,-1.736
C2,1.038,-0.511,-3.452
H3,-2.068,-0.756,-2.455
C4,0.177,1.140,-1.043
N5,-0.414,1.165,0.288
H6,-1.408,1.086,0.428
H7,1.171,1.583,-0.962
H8,-0.413,1.782,-1.702
H9,-1.866,-1.374,-0.815
N10,-1.826,0.712,2.508
H11,0.416,0.093,-4.115
H12,1.130,-1.504,-3.896
C13,0.333,1.155,1.400
N14,0.277,0.398,3.677
H15,-1.389,-2.361,-2.193
H16,0.114,0.725,4.618
C17,-0.464,1.185,2.710
H18,1.266,0.489,3.473
H19,2.395,-1.222,-0.560
H20,1.451,-2.663,-0.960
H21,0.992,-1.643,0.407
O22,1.558,1.162,1.411
C23,-1.413,-1.341,-1.807
H24,-2.429,1.060,3.239
H25,-0.538,2.246,2.981
C26,1.387,-1.631,-0.610
H27,-1.819,-0.298,2.593
H28,2.034,-0.066,-3.429

Bonds of each atom but hydrogen, with their lengths:
Si1: C2 1.868, C4 1.890, C23 1.870, C26 1.862
C2: Si1 1.868, H11 1.091, H12 1.092, H28 1.091
C4: Si1 1.890, N5 1.457, H7 1.091, H8 1.093
N5: C4 1.457, H6 1.007, C13 1.340
N10: C17 1.456, H24 1.009, H27 1.014
C13: N5 1.340, C17 1.534, O22 1.225
N14: H16 1.009, C17 1.450, H18 1.014
C17: N10 1.456, C13 1.534, N14 1.450, H25 1.098
O22: C13 1.225
C23: Si1 1.870, H3 1.091, H9 1.091, H15 1.091
C26: Si1 1.862, H19 1.089, H20 1.092, H21 1.091

Double bond: C13=O22

SMILES: C[Si](C)(C)CNC(=O)C(N)N

Atoms in the order of the SMILES: C23, Si1, C26, C2, C4, N5, C13, O22, C17, N14, N10